Calculated positions (Å) and forces (kcal/mol/Å, ±0.2), distorted molecules. Atoms in the order of the SMILES, hydrogens last

## CC(C)(C)[C@@](N)(O)CBr

Energy above the relaxed shape: 237.2 kcal/mol

atom x y z Fx Fy Fz
C1 -0.947 -1.462 0.720 23.8 -21.2 58.6
C2 -0.201 0.030 0.896 184.0 -382.9 -221.4
C3 1.187 -0.307 1.515 16.0 108.4 -306.2
C4 -1.109 0.836 1.132 140.6 241.8 314.5
C5 0.140 0.296 -0.721 -35.5 12.6 -8.7
N6 -1.315 0.789 -1.528 163.5 -315.7 -115.9
O7 0.957 1.427 -0.629 23.6 15.7 -37.3
C8 0.800 -0.921 -1.456 95.4 182.2 5.1
Br9 1.340 -0.267 -3.498 -12.5 -10.6 40.3
H10 -1.828 -1.409 0.032 15.4 -0.9 18.7
H11 -1.235 -1.697 1.885 4.7 5.6 -67.0
H12 -0.225 -2.335 0.396 -31.4 40.4 14.2
H13 1.855 -1.033 0.962 -33.1 15.6 13.1
H14 1.582 0.683 1.316 29.7 2.1 20.2
H15 1.081 -0.487 2.365 -28.1 -66.5 306.5
H16 -0.450 1.770 1.138 -40.7 11.5 -2.6
H17 -1.951 0.989 0.939 -285.4 29.5 -96.3
H18 -1.178 0.802 2.429 -6.8 3.2 -62.4
H19 -0.774 0.741 -2.368 -21.1 40.2 -21.9
H20 -1.553 1.417 -1.020 -75.7 249.2 148.5
H21 1.299 1.804 -1.497 -21.7 -27.3 30.9
H22 1.817 -1.098 -1.110 -9.5 -6.2 0.4
H23 0.223 -1.644 -1.655 -95.2 -126.6 -31.4

## CC(=O)N/C=C(/C)C1CC1

Energy above the relaxed shape: 262.1 kcal/mol

atom x y z Fx Fy Fz
C1 -0.918 1.371 -3.298 -6.8 107.6 231.2
C2 -1.469 0.334 -2.307 300.8 270.1 109.1
O3 -2.013 -0.518 -2.619 -263.6 -343.8 -120.8
N4 -0.707 0.177 -0.956 79.0 394.7 -287.7
C5 -0.872 -0.724 -0.254 -11.4 -215.8 353.0
C6 -0.185 -0.452 1.191 -173.0 -215.9 -126.8
C7 -0.615 -1.624 2.126 32.7 -16.5 -7.5
C8 0.794 0.448 1.459 -184.2 0.3 89.9
C9 1.996 -0.154 1.897 115.2 -97.9 201.0
C10 1.874 0.591 0.781 231.3 115.0 -320.7
H11 -0.768 1.158 -4.236 11.0 -37.2 -110.6
H12 0.090 1.815 -2.702 -61.1 -20.0 -49.1
H13 -1.785 2.114 -3.054 41.4 -6.2 -32.9
H14 0.029 1.239 -0.694 -66.1 -101.8 -14.8
H15 -1.753 -1.456 -0.403 42.1 24.6 5.2
H16 -1.306 -2.393 1.681 14.7 25.8 2.9
H17 -1.079 -1.190 2.953 -31.1 15.7 33.7
H18 0.173 -2.235 2.679 -4.7 15.9 -25.9
H19 0.213 1.193 1.888 9.5 57.6 37.7
H20 2.146 -1.425 2.016 -14.6 94.5 -19.8
H21 2.509 0.388 2.766 -15.7 -26.5 -25.0
H22 2.156 0.026 -0.218 -32.3 20.3 38.8
H23 2.302 1.699 0.483 -13.1 -60.5 39.1

## C=C(C)CC(=O)/C=C\N(C)C

Energy above the relaxed shape: 37.9 kcal/mol

atom x y z Fx Fy Fz
C1 0.861 -2.795 -2.121 -31.3 49.1 -22.7
C2 -0.143 -1.947 -1.785 8.1 -41.6 24.0
C3 -0.683 -0.881 -2.641 8.4 -34.2 -44.2
C4 -0.838 -2.143 -0.455 -22.7 8.8 31.3
C5 -0.659 -0.887 0.511 -74.7 -8.9 -44.7
O6 -1.684 -0.325 0.914 9.2 -10.2 4.3
C7 0.640 -0.437 0.766 3.3 -163.1 -76.4
C8 0.967 0.641 1.327 168.4 83.7 115.1
N9 0.446 1.789 1.582 -117.8 87.6 -40.1
C10 -0.784 2.249 0.785 22.8 -47.7 22.7
C11 0.841 2.775 2.543 58.7 -28.6 -8.5
H12 1.322 -2.659 -3.089 6.0 -5.1 0.4
H13 1.153 -3.567 -1.482 11.4 -23.3 17.6
H14 -0.598 0.036 -2.160 1.8 41.5 15.5
H15 -0.138 -0.887 -3.605 -6.1 7.4 11.1
H16 -1.728 -1.074 -2.871 -4.4 1.5 2.4
H17 -0.332 -2.956 0.118 -15.1 3.0 -14.0
H18 -2.009 -2.317 -0.556 58.4 6.6 5.4
H19 1.386 -1.275 0.541 -15.3 39.7 12.6
H20 2.069 0.681 1.809 -46.9 -9.8 -25.9
H21 -1.734 1.935 1.208 4.1 4.2 8.8
H22 -0.744 1.775 -0.165 4.3 -12.6 -18.0
H23 -0.711 3.272 0.599 3.7 40.8 4.0
H24 1.787 2.424 2.952 4.4 2.8 3.6
H25 1.015 3.761 2.160 -2.5 9.0 -16.8
H26 0.196 2.852 3.351 -36.2 -0.4 32.4

## C=C(C)C[C@@H](C)OC(=O)CC#N

Energy above the relaxed shape: 43.2 kcal/mol

atom x y z Fx Fy Fz
C1 1.580 0.997 1.267 7.6 -12.1 1.6
C2 0.853 -0.112 1.430 -63.9 40.1 -5.7
C3 1.150 -1.480 1.626 200.4 -1.6 -2.7
C4 -0.650 -0.060 1.397 -15.9 26.5 -2.7
C5 -1.246 -0.578 0.094 -0.5 0.8 0.2
C6 -2.753 -0.489 0.068 -0.1 -0.3 0.6
O7 -0.762 0.276 -0.974 0.3 0.4 -0.1
C8 0.283 -0.155 -1.675 -0.4 0.2 -0.4
O9 0.775 -1.250 -1.622 0.4 -0.2 0.4
C10 0.766 0.913 -2.643 1.0 -0.5 0.2
C11 0.732 2.263 -2.088 -0.1 0.6 0.0
N12 0.725 3.334 -1.656 0.1 -0.6 0.0
H13 1.113 1.961 1.122 -1.7 -1.6 0.1
H14 2.660 0.961 1.275 1.0 -1.0 0.2
H15 1.161 -1.898 2.573 -25.0 -17.0 41.3
H16 2.562 -1.398 1.617 -74.6 -9.6 0.9
H17 1.175 -2.147 0.828 -23.9 -25.5 -32.1
H18 -1.063 -0.665 2.208 0.7 0.9 -0.1
H19 -0.993 0.967 1.540 -4.4 0.5 -0.8
H20 -0.909 -1.591 -0.114 -0.2 -0.3 -0.3
H21 -3.146 -0.849 -0.880 -0.1 -0.2 -0.3
H22 -3.171 -1.097 0.869 0.1 0.1 -0.2
H23 -3.074 0.541 0.211 0.0 0.2 0.0
H24 0.130 0.878 -3.528 -0.2 0.1 -0.2
H25 1.779 0.657 -2.942 -0.6 0.3 0.0

## C=CCCC(=O)[C@@H](O)C(=C)C

Energy above the relaxed shape: 35.6 kcal/mol

atom x y z Fx Fy Fz
C1 2.279 3.413 0.888 -11.2 -187.5 -44.2
C2 2.198 2.031 0.643 -37.4 85.0 64.4
C3 1.355 1.101 1.537 7.5 13.0 -47.2
C4 0.153 0.537 0.752 37.9 -25.4 -11.9
C5 0.551 -0.414 -0.381 68.1 3.3 34.4
O6 1.672 -0.956 -0.434 -39.6 22.1 2.3
C7 -0.442 -0.749 -1.385 -70.8 -3.7 -35.9
O8 0.020 -1.706 -2.278 8.2 -0.7 -10.6
C9 -1.733 -1.353 -0.735 -1.5 122.2 -44.2
C10 -2.866 -0.597 -0.760 41.3 -1.7 -26.3
C11 -1.552 -2.585 -0.120 -11.1 -134.8 30.6
H12 2.894 3.968 0.367 64.2 66.0 -61.7
H13 1.852 3.737 1.700 -54.5 47.3 95.7
H14 2.690 1.603 -0.154 23.6 -20.2 -38.4
H15 2.015 0.298 1.812 0.8 -11.5 8.4
H16 1.023 1.639 2.399 -4.8 5.3 12.6
H17 -0.460 -0.112 1.332 -13.0 -10.8 23.6
H18 -0.512 1.262 0.373 -13.5 25.4 -9.9
H19 -0.767 0.182 -1.948 10.2 -16.7 16.4
H20 0.963 -1.755 -2.104 10.1 -5.7 -0.9
H21 -3.011 0.339 -1.349 12.2 -20.0 15.9
H22 -3.707 -0.991 -0.292 -34.6 -11.4 16.7
H23 -0.813 -2.649 0.680 7.9 10.3 -2.5
H24 -2.488 -2.947 0.390 15.7 7.1 -15.2
H25 -1.224 -3.452 -0.854 -15.8 43.2 27.8

## C=CO[C@@H](/C=C/C(=O)O)c1ccc(OC)cc1

Energy above the relaxed shape: 10.7 kcal/mol

atom x y z Fx Fy Fz
C1 -0.082 0.697 -3.347 29.0 -17.7 33.5
C2 1.208 0.564 -2.910 -62.8 -16.4 -3.9
O3 1.662 -0.179 -1.881 -10.6 -10.0 19.2
C4 0.667 -0.916 -1.096 31.5 42.4 1.6
C5 1.422 -1.891 -0.254 -62.6 4.0 9.5
C6 2.714 -1.959 -0.164 57.5 -25.8 15.8
C7 3.300 -3.005 0.774 35.0 80.6 -63.4
O8 2.669 -3.688 1.466 -40.4 -59.4 54.4
O9 4.659 -2.970 0.737 -6.1 -3.9 2.7
C10 -0.181 0.041 -0.260 6.5 -22.2 -0.4
C11 0.385 1.116 0.417 -5.8 -5.9 -19.4
C12 -0.402 1.931 1.195 28.6 38.1 24.9
C13 -1.733 1.674 1.395 -24.3 -25.8 -7.0
O14 -2.411 2.511 2.232 1.1 -8.3 -4.1
C15 -3.779 2.213 2.453 -0.9 -16.3 -28.5
C16 -2.292 0.543 0.745 -25.0 23.2 25.9
C17 -1.524 -0.258 -0.063 9.1 1.5 -4.8
H18 -0.228 1.269 -4.230 -5.8 7.9 -10.1
H19 -0.938 0.246 -2.817 14.1 9.9 -11.6
H20 2.012 0.988 -3.431 22.1 15.0 -14.0
H21 0.046 -1.415 -1.789 -18.9 -17.5 -17.2
H22 0.781 -2.512 0.402 12.3 5.2 -12.0
H23 3.397 -1.337 -0.716 -0.6 0.3 -2.7
H24 4.949 -3.596 1.411 2.8 -1.6 -0.7
H25 1.407 1.360 0.213 10.0 1.7 4.0
H26 0.039 2.808 1.727 -9.1 -19.1 -13.3
H27 -4.336 2.241 1.488 5.7 2.6 14.5
H28 -4.130 2.970 3.111 -8.1 11.3 11.0
H29 -3.929 1.214 2.886 4.4 6.5 0.9
H30 -3.345 0.299 0.906 9.9 1.5 -3.1
H31 -1.988 -1.107 -0.544 1.5 -1.8 -1.9

## CC(=C=O)[C@@H]1CO1

Energy above the relaxed shape: 3.0 kcal/mol

atom x y z Fx Fy Fz
C1 -1.642 0.132 0.952 0.6 -12.5 -20.4
C2 -0.189 0.083 0.557 11.1 14.9 25.6
C3 0.718 0.694 1.324 15.7 -4.5 3.9
O4 1.547 1.176 2.016 -28.9 -12.2 -22.7
C5 0.213 -0.610 -0.685 16.5 -4.9 13.8
C6 1.414 -0.207 -1.438 -9.6 41.9 31.6
O7 0.103 0.106 -1.888 -8.8 0.9 -21.9
H8 -2.061 -0.873 1.052 2.8 0.6 0.8
H9 -1.819 0.661 1.853 0.2 9.8 20.7
H10 -2.198 0.637 0.176 -5.5 2.9 -6.1
H11 -0.102 -1.652 -0.732 -0.3 3.3 -3.6
H12 1.961 0.695 -1.105 -5.8 -16.0 -1.6
H13 1.980 -0.890 -1.990 12.1 -24.1 -20.0